Conformers, computed (isolated molecules, atoms numbered as in the SMILES, hydrogens last, from a machine-learned potential, ±0.1 kcal/mol)

C=C(/C=C/S(C)(=O)=O)C(F)(F)F

| conformer | shape | relative energy (kcal/mol) |
| --- | --- | --- |
| 1 | C1-C2-C3-C4 -179°; C3-C4-S5-C6 115°; C1-C2-C9-F10 0° | 0.00 |
| 2 | C1-C2-C3-C4 35°; C3-C4-S5-C6 -113°; C1-C2-C9-F10 -121° | 1.94 |
| 3 | C1-C2-C3-C4 25°; C3-C4-S5-C6 112°; C1-C2-C9-F10 117° | 2.53 |
| 4 | C1-C2-C3-C4 180°; C3-C4-S5-C6 -179°; C1-C2-C9-F10 0° | 3.79 |

C=C(/C=C/S(C)(=O)=O)C1CCC1

| conformer | shape | relative energy (kcal/mol) |
| --- | --- | --- |
| 1 | C1-C2-C3-C4 -178°; C3-C4-S5-C6 111°; C1-C2-C9-C10 -6° | 0.00 |
| 2 | C1-C2-C3-C4 177°; C3-C4-S5-C6 111°; C1-C2-C9-C10 112° | 0.02 |
| 3 | C1-C2-C3-C4 178°; C3-C4-S5-C6 112°; C1-C2-C9-C10 -102° | 1.11 |
| 4 | C1-C2-C3-C4 -179°; C3-C4-S5-C6 114°; C1-C2-C9-C10 124° | 2.60 |

C=C(/C=C\S(C)(=O)=O)C1CCC1

| conformer | shape | relative energy (kcal/mol) |
| --- | --- | --- |
| 1 | C1-C2-C3-C4 46°; C3-C4-S5-C6 52°; C1-C2-C9-C10 -13° | 0.00 |
| 2 | C1-C2-C3-C4 -47°; C3-C4-S5-C6 -52°; C1-C2-C9-C10 -117° | 0.18 |
| 3 | C1-C2-C3-C4 51°; C3-C4-S5-C6 51°; C1-C2-C9-C10 121° | 0.40 |
| 4 | C1-C2-C3-C4 -58°; C3-C4-S5-C6 -152°; C1-C2-C9-C10 12° | 0.78 |
| 5 | C1-C2-C3-C4 -78°; C3-C4-S5-C6 88°; C1-C2-C9-C10 -121° | 1.11 |

C=C(/C=C/S(C)(=O)=O)CC(C)=O

| conformer | shape | relative energy (kcal/mol) |
| --- | --- | --- |
| 1 | C1-C2-C3-C4 179°; C3-C4-S5-C6 -116°; C1-C2-C9-C10 109°; C2-C9-C10-C11 -76° | 0.00 |
| 2 | C1-C2-C3-C4 -178°; C3-C4-S5-C6 116°; C1-C2-C9-C10 -110°; C2-C9-C10-C11 72° | 0.00 |
| 3 | C1-C2-C3-C4 -178°; C3-C4-S5-C6 117°; C1-C2-C9-C10 115°; C2-C9-C10-C11 -51° | 0.44 |
| 4 | C1-C2-C3-C4 -178°; C3-C4-S5-C6 -113°; C1-C2-C9-C10 -15°; C2-C9-C10-C11 -86° | 1.94 |
| 5 | C1-C2-C3-C4 -179°; C3-C4-S5-C6 116°; C1-C2-C9-C10 82°; C2-C9-C10-C11 69° | 2.08 |